Calculated heats of reaction (gas phase, 298.15 K, machine-learned potential, ±0.02 eV):

| reaction | type | heat of reaction (eV) | ΔG (eV) |
| --- | --- | --- | --- |
| CC(F)(Cl)CC(N)=O + Cl = CC(F)CC(N)=O + ClCl | reverse of the chlorination of a saturated carbon | 1.354 | 1.323 |